# Calculated vibrations (gas phase, harmonic)

## CC(=O)Nc1ncnc2c1[C@H]([N+](=O)[O-])C2, C8H8N4O3

Harmonic vibrations (cm^-1): 34, 53, 57, 75, 93, 113, 153, 221, 249, 301, 313, 338, 418, 489, 509, 552, 565, 614, 616, 636, 688, 706, 728, 768, 805, 850, 918, 969, 980, 988, 1005, 1031, 1060, 1082, 1121, 1136, 1185, 1216, 1248, 1262, 1294, 1324, 1347, 1407, 1407, 1424, 1462, 1467, 1478, 1496, 1537, 1612, 1644, 1657, 1782, 3057, 3087, 3132, 3151, 3173, 3179, 3197, 3619
Zero-point energy: 105.9 kcal/mol
Entropy at 298.15 K (vibrations below 60 cm^-1 counted as 60): 483.0 J/(mol K)
Rotational constants (GHz): 0.751, 0.666, 0.390

## CC(=O)Nc1ncnc2cccc(CC(=O)[C@H]3CCCCCS3)c12, C18H21N3O2S

Harmonic vibrations (cm^-1): 21, 37, 45, 53, 68, 73, 102, 106, 123, 154, 174, 186, 190, 211, 231, 249, 256, 278, 291, 320, 327, 359, 388, 409, 445, 471, 480, 496, 498, 520, 537, 544, 561, 591, 595, 642, 672, 684, 690, 734, 739, 772, 784, 796, 805, 821, 832, 844, 863, 891, 905, 918, 927, 943, 974, 984, 986, 1003, 1013, 1022, 1035, 1065, 1076, 1092, 1094, 1115, 1129, 1159, 1168, 1175, 1194, 1208, 1219, 1238, 1256, 1262, 1294, 1298, 1309, 1319, 1324, 1333, 1336, 1344, 1376, 1378, 1385, 1396, 1399, 1401, 1414, 1439, 1464, 1474, 1476, 1480, 1484, 1490, 1490, 1503, 1508, 1522, 1554, 1615, 1622, 1650, 1747, 1753, 3030, 3030, 3037, 3047, 3055, 3060, 3070, 3071, 3073, 3078, 3085, 3096, 3115, 3140, 3151, 3160, 3172, 3186, 3196, 3217, 3376
Zero-point energy: 231.8 kcal/mol
Entropy at 298.15 K (vibrations below 60 cm^-1 counted as 60): 638.6 J/(mol K)
Rotational constants (GHz): 0.340, 0.176, 0.131

## CC(=O)Nc1ncnc2ccccc12, C10H9N3O

Harmonic vibrations (cm^-1): 24, 59, 127, 140, 167, 209, 266, 269, 374, 426, 430, 468, 518, 544, 547, 566, 602, 654, 664, 690, 774, 805, 813, 828, 842, 883, 949, 971, 989, 1009, 1024, 1046, 1067, 1088, 1135, 1190, 1213, 1270, 1307, 1319, 1330, 1396, 1414, 1418, 1437, 1458, 1479, 1492, 1518, 1558, 1618, 1627, 1669, 1770, 3072, 3151, 3180, 3182, 3186, 3194, 3208, 3217, 3628
Zero-point energy: 112.2 kcal/mol
Entropy at 298.15 K (vibrations below 60 cm^-1 counted as 60): 439.7 J/(mol K)
Rotational constants (GHz): 1.429, 0.483, 0.362

## CC(=O)Nc1ncncn1, C5H6N4O

Harmonic vibrations (cm^-1): 54, 77, 177, 198, 204, 338, 362, 399, 559, 560, 569, 694, 711, 725, 828, 837, 974, 989, 1012, 1035, 1048, 1067, 1170, 1186, 1275, 1315, 1371, 1417, 1424, 1446, 1462, 1482, 1544, 1613, 1623, 1778, 3072, 3150, 3181, 3192, 3195, 3594
Zero-point energy: 75.6 kcal/mol
Entropy at 298.15 K (vibrations below 60 cm^-1 counted as 60): 384.8 J/(mol K)
Rotational constants (GHz): 3.805, 0.852, 0.699